Conformers (computed, gas phase, atoms numbered as in the SMILES, hydrogens last, ±0.4 kJ/mol):

**CCC(=O)Nc1cnncc1F**

conformer	shape	relative energy (kJ/mol)
1	C1-C2-C3-O4 0°; C2-C3-N5-C6 -180°; C3-N5-C6-C7 0°	0.00
2	C1-C2-C3-O4 -8°; C2-C3-N5-C6 -176°; C3-N5-C6-C7 128°	15.74
3	C1-C2-C3-O4 1°; C2-C3-N5-C6 -1°; C3-N5-C6-C7 0°	17.05
4	C1-C2-C3-O4 -77°; C2-C3-N5-C6 1°; C3-N5-C6-C7 -36°	20.31

**CCC(=O)O[C@]1(C(=O)OC)[C@H](C(C)=O)[C@@]1(O)F**

conformer	shape	relative energy (kJ/mol)
1	C1-C2-C3-O4 0°; C2-C3-O5-C6 180°; C3-O5-C6-C7 72°; O5-C6-C7-O8 -163°; C6-C7-O9-C10 -179°; hydrogen bond O16-H···O14 1.84 Å	0.00
2	C1-C2-C3-O4 116°; C2-C3-O5-C6 -179°; C3-O5-C6-C7 72°; O5-C6-C7-O8 -164°; C6-C7-O9-C10 -180°; hydrogen bond O16-H···O14 1.84 Å	1.95
3	C1-C2-C3-O4 1°; C2-C3-O5-C6 -176°; C3-O5-C6-C7 73°; O5-C6-C7-O8 13°; C6-C7-O9-C10 -177°; hydrogen bond O16-H···O14 1.84 Å	2.09
4	C1-C2-C3-O4 98°; C2-C3-O5-C6 -178°; C3-O5-C6-C7 73°; O5-C6-C7-O8 13°; C6-C7-O9-C10 -177°; hydrogen bond O16-H···O14 1.84 Å	4.76
5	C1-C2-C3-O4 -115°; C2-C3-O5-C6 173°; C3-O5-C6-C7 -88°; O5-C6-C7-O8 -157°; C6-C7-O9-C10 179°; hydrogen bond O16-H···O4 1.97 Å	18.97

**CCC(=O)O[C@]1(C(=O)OC)[C@@H](C(C)=O)[C@]1(O)F**

conformer	shape	relative energy (kJ/mol)
1	C1-C2-C3-O4 8°; C2-C3-O5-C6 -176°; C3-O5-C6-C7 66°; O5-C6-C7-O8 -157°; C6-C7-O9-C10 -180°; hydrogen bond O16-H···O14 1.92 Å	0.00
2	C1-C2-C3-O4 -95°; C2-C3-O5-C6 -173°; C3-O5-C6-C7 65°; O5-C6-C7-O8 -157°; C6-C7-O9-C10 -179°; hydrogen bond O16-H···O14 1.91 Å	2.05
3	C1-C2-C3-O4 108°; C2-C3-O5-C6 -179°; C3-O5-C6-C7 69°; O5-C6-C7-O8 21°; C6-C7-O9-C10 -176°; hydrogen bond O16-H···O14 1.93 Å	5.69
4	C1-C2-C3-O4 -3°; C2-C3-O5-C6 -180°; C3-O5-C6-C7 -80°; O5-C6-C7-O8 -163°; C6-C7-O9-C10 178°; hydrogen bond O16-H···O14 1.95 Å	12.48

**CCC(=O)c1c(Br)c(CC(=O)O)nc2nc(OCCNC)nnc12**

conformer	shape	relative energy (kJ/mol)
1	C1-C2-C3-O4 0°; C2-C3-C5-C6 100°; C6-C8-C9-C10 73°; C8-C9-C10-O11 10°; C9-C10-O12-H32 -178°	0.00
2	C1-C2-C3-O4 0°; C2-C3-C5-C6 -97°; C6-C8-C9-C10 -72°; C8-C9-C10-O11 -8°; C9-C10-O12-H32 179°	3.36
3	C1-C2-C3-O4 -138°; C2-C3-C5-C6 -110°; C6-C8-C9-C10 -72°; C8-C9-C10-O11 -10°; C9-C10-O12-H32 178°	4.23
4	C1-C2-C3-O4 -1°; C2-C3-C5-C6 98°; C6-C8-C9-C10 74°; C8-C9-C10-O11 10°; C9-C10-O12-H32 -178°	4.63
5	C1-C2-C3-O4 133°; C2-C3-C5-C6 108°; C6-C8-C9-C10 -72°; C8-C9-C10-O11 -9°; C9-C10-O12-H32 178°	5.47

**CCC(=O)c1c(N)cc(N)nc1C[C@](C)(O)NO**

conformer	shape	relative energy (kJ/mol)
1	C1-C2-C3-O4 -53°; C2-C3-C5-C6 -134°; C5-C6-N7-H24 -27°; C8-C9-N10-H27 -24°; N11-C12-C13-C14 -65°; hydrogen bond N7-H···O4 2.01 Å; hydrogen bond O16-H···N11 1.94 Å	0.00
2	C1-C2-C3-O4 -51°; C2-C3-C5-C6 -138°; C5-C6-N7-H24 -170°; C8-C9-N10-H27 -163°; N11-C12-C13-C14 -57°; hydrogen bond N7-H···O4 1.95 Å; hydrogen bond O16-H···N11 1.89 Å	6.92
3	C1-C2-C3-O4 53°; C2-C3-C5-C6 -132°; C5-C6-N7-H24 -27°; C8-C9-N10-H27 -162°; N11-C12-C13-C14 -92°; hydrogen bond N7-H···O4 1.99 Å	14.97
4	C1-C2-C3-O4 51°; C2-C3-C5-C6 -132°; C5-C6-N7-H24 -26°; C8-C9-N10-H27 166°; N11-C12-C13-C14 -97°; hydrogen bond N7-H···O4 1.96 Å	15.23
5	C1-C2-C3-O4 -15°; C2-C3-C5-C6 -78°; C5-C6-N7-H24 21°; C8-C9-N10-H27 -29°; N11-C12-C13-C14 -64°; hydrogen bond O16-H···N11 1.94 Å; hydrogen bond O18-H···O4 2.03 Å	15.59

**CCC(=O)c1cc(C(=O)NB(O)O)cn1CO**

conformer	shape	relative energy (kJ/mol)
1	C1-C2-C3-O4 -1°; C2-C3-C5-C6 -7°; C6-C7-C8-O9 -180°; C7-C8-N10-B11 180°; C8-N10-B11-O12 0°; hydrogen bond O12-H···O9 1.86 Å; hydrogen bond O17-H···O4 1.95 Å	0.00
2	C1-C2-C3-O4 -1°; C2-C3-C5-C6 -9°; C6-C7-C8-O9 4°; C7-C8-N10-B11 -179°; C8-N10-B11-O12 0°; hydrogen bond O12-H···O9 1.86 Å; hydrogen bond O17-H···O4 1.96 Å	1.90
3	C1-C2-C3-O4 99°; C2-C3-C5-C6 -10°; C6-C7-C8-O9 4°; C7-C8-N10-B11 -180°; C8-N10-B11-O12 0°; hydrogen bond O12-H···O9 1.86 Å; hydrogen bond O17-H···O4 1.96 Å	4.23
4	C1-C2-C3-O4 1°; C2-C3-C5-C6 -8°; C6-C7-C8-O9 19°; C7-C8-N10-B11 31°; C8-N10-B11-O12 168°; hydrogen bond O17-H···O4 1.95 Å	51.17